Reaction enthalpies from bond strengths (calculated, isolated molecules, 298.15 K, bond dissociation enthalpies in kJ/mol, ±2 kJ/mol):

FCNc1cccc(C2CC2)c1 + Cl → FCNc1cc(C2CC2)ccc1Cl + [H][H]; broken C-H in FCNc1cccc(C2CC2)c1 474.1, Cl-H in Cl 431.1; formed C-Cl in FCNc1cc(C2CC2)ccc1Cl 412.0, H-H in [H][H] 435.4; ΔH 905.2 - 847.4 = 57.8 kJ/mol

Fc1cccc(NCS)c1 + O → Oc1cccc(NCS)c1 + F; broken C-F in Fc1cccc(NCS)c1 529.9, O-H in O 496.4; formed C-O in Oc1cccc(NCS)c1 467.2, F-H in F 570.3; ΔH 1026.3 - 1037.5 = -11.2 kJ/mol